Heats of reaction, computed (isolated molecules, 298.15 K, ±0.03 eV):

reaction: reaction enthalpy (eV); Gibbs energy of reaction (eV)
- O=CN(C(=O)O)[N+](=O)[O-] + [H][H] -> O=C(O)N(CO)[N+](=O)[O-]: -0.865; -0.481
- O=C(O)N(C(O)Cl)[N+](=O)[O-] + Cl -> O=C(O)N(CO)[N+](=O)[O-] + ClCl: 1.190; 1.147
- CNC(=O)N(CO)[N+](=O)[O-] + O -> O=C(O)N(CO)[N+](=O)[O-] + CN: 0.451; 0.432
- COC(=O)N(CO)[N+](=O)[O-] + O -> O=C(O)N(CO)[N+](=O)[O-] + CO: 0.088; 0.054